Conformers, computed (isolated molecules, atoms numbered as in the SMILES, hydrogens last, machine-learned potential, ±0.1 kcal/mol):

O=C(/C=N/O)NS(=O)(=O)c1nnc(/C=N\O)[nH]1:

conformer	shape	energy above the lowest (kcal/mol)
1	O1-C2-C3-N4 -177°; C3-N4-O5-H19 -179°; O1-C2-N6-S7 4°; C2-N6-S7-O8 170°; N6-S7-C10-N11 71°	0.00
2	O1-C2-C3-N4 -175°; C3-N4-O5-H19 -179°; O1-C2-N6-S7 7°; C2-N6-S7-O8 168°; N6-S7-C10-N11 62°	0.00
3	O1-C2-C3-N4 177°; C3-N4-O5-H19 180°; O1-C2-N6-S7 -1°; C2-N6-S7-O8 52°; N6-S7-C10-N11 -84°	0.09

COCC(C)(C)n1cccc1:

conformer	shape	energy above the lowest (kcal/mol)
1	C1-O2-C3-C4 180°; O2-C3-C4-C5 60°; C3-C4-N7-C8 -108°	0.00
2	C1-O2-C3-C4 98°; O2-C3-C4-C5 178°; C3-C4-N7-C8 100°	0.04
3	C1-O2-C3-C4 175°; O2-C3-C4-C5 171°; C3-C4-N7-C8 -108°	0.65
4	C1-O2-C3-C4 -173°; O2-C3-C4-C5 -57°; C3-C4-N7-C8 -113°	0.82
5	C1-O2-C3-C4 180°; O2-C3-C4-C5 61°; C3-C4-N7-C8 180°	1.27

N/N=C\CCO:

conformer	shape	energy above the lowest (kcal/mol)
1	H7-N1-N2-C3 165°; N2-C3-C4-C5 -91°; C3-C4-C5-O6 58°; C4-C5-O6-H14 -74°; hydrogen bond N1-H···O6 2.26 Å	0.00
2	H7-N1-N2-C3 44°; N2-C3-C4-C5 -90°; C3-C4-C5-O6 68°; C4-C5-O6-H14 -171°; hydrogen bond N1-H···O6 2.09 Å	0.20
3	H7-N1-N2-C3 -33°; N2-C3-C4-C5 -73°; C3-C4-C5-O6 -61°; C4-C5-O6-H14 72°	1.77
4	H7-N1-N2-C3 -156°; N2-C3-C4-C5 -77°; C3-C4-C5-O6 177°; C4-C5-O6-H14 180°	1.93
5	H7-N1-N2-C3 157°; N2-C3-C4-C5 79°; C3-C4-C5-O6 179°; C4-C5-O6-H14 73°	2.53

CS[C@H](N)C(=O)NCC(C)=O:

conformer	shape	energy above the lowest (kcal/mol)
1	C1-S2-C3-N4 -65°; S2-C3-N4-H16 -62°; S2-C3-C5-O6 138°; C3-C5-N7-C8 -178°; C5-N7-C8-C9 180°	0.00
2	C1-S2-C3-N4 -168°; S2-C3-N4-H16 72°; S2-C3-C5-O6 -60°; C3-C5-N7-C8 179°; C5-N7-C8-C9 -175°	0.11
3	C1-S2-C3-N4 56°; S2-C3-N4-H16 -157°; S2-C3-C5-O6 151°; C3-C5-N7-C8 -170°; C5-N7-C8-C9 -93°	0.28
4	C1-S2-C3-N4 71°; S2-C3-N4-H16 59°; S2-C3-C5-O6 -23°; C3-C5-N7-C8 -163°; C5-N7-C8-C9 69°; hydrogen bond N7-H···N4 2.12 Å	0.48
5	C1-S2-C3-N4 75°; S2-C3-N4-H16 -54°; S2-C3-C5-O6 -35°; C3-C5-N7-C8 176°; C5-N7-C8-C9 -179°	0.70

c1csc([C@@H]2CC[C@@H]([C@H]3CO3)CC2)c1:

conformer	shape	energy above the lowest (kcal/mol)
1	S3-C4-C5-C6 62°; C7-C8-C9-C10 -145°; C4 on C5 equatorial; C9 on C8 equatorial	0.00
2	S3-C4-C5-C6 -121°; C7-C8-C9-C10 -144°; C4 on C5 equatorial; C9 on C8 equatorial	0.50
3	S3-C4-C5-C6 61°; C7-C8-C9-C10 -19°; C4 on C5 equatorial; C9 on C8 equatorial	0.68
4	S3-C4-C5-C6 58°; C7-C8-C9-C10 99°; C4 on C5 equatorial; C9 on C8 equatorial	0.88
5	S3-C4-C5-C6 61°; C7-C8-C9-C10 -144°	6.42

C[S@](=O)C[C@H](O)[C@@H](O)CN:

conformer	shape	energy above the lowest (kcal/mol)
1	C1-S2-C4-C5 66°; S2-C4-C5-O6 -120°; C4-C5-O6-H17 -165°; C4-C5-C7-O8 172°; C5-C7-O8-H19 87°; hydrogen bond O6-H···O8 2.15 Å; hydrogen bond O8-H···N10 2.13 Å; hydrogen bond N10-H···O3 2.19 Å	0.00
2	C1-S2-C4-C5 50°; S2-C4-C5-O6 -175°; C4-C5-O6-H17 -78°; C4-C5-C7-O8 -75°; C5-C7-O8-H19 73°; hydrogen bond O6-H···N10 1.96 Å; hydrogen bond O8-H···O3 1.78 Å	0.32
3	C1-S2-C4-C5 165°; S2-C4-C5-O6 -74°; C4-C5-O6-H17 51°; C4-C5-C7-O8 -62°; C5-C7-O8-H19 164°; hydrogen bond O6-H···O3 1.94 Å; hydrogen bond O8-H···N10 2.17 Å	1.13
4	C1-S2-C4-C5 163°; S2-C4-C5-O6 -70°; C4-C5-O6-H17 48°; C4-C5-C7-O8 64°; C5-C7-O8-H19 47°; hydrogen bond O6-H···O3 1.88 Å; hydrogen bond O8-H···O6 2.20 Å	1.65
5	C1-S2-C4-C5 150°; S2-C4-C5-O6 -166°; C4-C5-O6-H17 -166°; C4-C5-C7-O8 169°; C5-C7-O8-H19 86°; hydrogen bond O6-H···O8 2.09 Å; hydrogen bond O8-H···N10 2.16 Å; hydrogen bond N10-H···O3 2.24 Å	2.23